Bonds broken and formed, calculated (isolated molecules, 298.15 K, bond dissociation enthalpies in kcal/mol, ±0.6 kcal/mol):

CC(=O)Oc1cc(O)ccn1 + OO → Oc1ccnc(O)c1 + CC(=O)OO
Broken: C-O in CC(=O)Oc1cc(O)ccn1 98.3, O-O in OO 50.1
Formed: C-O in Oc1ccnc(O)c1 115.3, O-O in CC(=O)OO 45.8
ΔH = 148.4 - 161.1 = -12.7 kcal/mol